Calculated electron affinities of radicals (gas phase, 298.15 K, from a machine-learned potential, ±0.02 eV):

| radical | anion | electron affinity (eV) |
| --- | --- | --- |
| [NH]CC1CCCC(CO)O1 | [NH-]CC1CCCC(CO)O1 | 1.033 |
| [NH]CC1CCCC(C(F)(F)F)O1 | [NH-]CC1CCCC(C(F)(F)F)O1 | 1.073 |
| [NH]CC1CCCC(C(N)=O)O1 | [NH-]CC1CCCC(C(N)=O)O1 | 1.113 |
| [NH]CC1CCCC(C(=O)O)O1 | [NH-]CC1CCCC(C(=O)O)O1 | 1.235 |
| NCC1CCCC(C[O])O1 | NCC1CCCC(C[O-])O1 | 1.982 |
| [NH]C(=O)C1CCCC(CN)O1 | [NH-]C(=O)C1CCCC(CN)O1 | 2.922 |
| NCC1CCCC(C([O])=O)O1 | NCC1CCCC(C(=O)[O-])O1 | 3.661 |